# Conformers, calculated (isolated molecules, atoms numbered as in the SMILES, hydrogens last, machine-learned potential, ±0.1 kcal/mol)

## NC(=O)/C=C/[C@@H](Cl)C=O

conformer: shape | ΔE (kcal/mol)
1: H10-N1-C2-O3 -2°; N1-C2-C4-C5 -179°; C4-C5-C6-Cl7 -6°; C5-C6-C8-O9 101° | 0.00
2: H10-N1-C2-O3 -4°; N1-C2-C4-C5 -178°; C4-C5-C6-Cl7 126°; C5-C6-C8-O9 114° | 0.44
3: H10-N1-C2-O3 173°; N1-C2-C4-C5 177°; C4-C5-C6-Cl7 4°; C5-C6-C8-O9 13° | 0.99
4: H10-N1-C2-O3 8°; N1-C2-C4-C5 -26°; C4-C5-C6-Cl7 117°; C5-C6-C8-O9 7° | 1.30
5: H10-N1-C2-O3 1°; N1-C2-C4-C5 -179°; C4-C5-C6-Cl7 -119°; C5-C6-C8-O9 24° | 2.12

## NC(=O)/C=C\[C@@H](Cl)C=O

1: H10-N1-C2-O3 170°; N1-C2-C4-C5 178°; C4-C5-C6-Cl7 166°; C5-C6-C8-O9 -2° | 0.00
2: H10-N1-C2-O3 -4°; N1-C2-C4-C5 -167°; C4-C5-C6-Cl7 151°; C5-C6-C8-O9 -117° | 0.16
3: H10-N1-C2-O3 -165°; N1-C2-C4-C5 41°; C4-C5-C6-Cl7 141°; C5-C6-C8-O9 77°; hydrogen bond N1-H···O9 2.07 Å | 0.30
4: H10-N1-C2-O3 161°; N1-C2-C4-C5 -39°; C4-C5-C6-Cl7 96°; C5-C6-C8-O9 8° | 1.71

## C[Si](C)(C)c1cccc2c(NO)ccc([Si](C)(C)C)c12

1: C1-Si2-C5-C6 17°; C9-C10-N11-O12 168°; C10-N11-O12-H34 121°; C14-C15-Si16-C17 17° | 0.00
2: C1-Si2-C5-C6 -169°; C9-C10-N11-O12 -168°; C10-N11-O12-H34 -122°; C14-C15-Si16-C17 61° | 1.75
3: C1-Si2-C5-C6 62°; C9-C10-N11-O12 168°; C10-N11-O12-H34 120°; C14-C15-Si16-C17 61° | 1.93
4: C1-Si2-C5-C6 -169°; C9-C10-N11-O12 73°; C10-N11-O12-H34 -127°; C14-C15-Si16-C17 61° | 2.76